# Calculated deprotonation enthalpies (gas phase, 298.15 K, from a machine-learned potential, ±0.02 eV)

## Oc1ccnc(F)n1

ion formed,atom,deprotonation enthalpy (eV)
[O-]c1ccnc(F)n1,O,14.330

## Oc1nccc(Br)n1

ion formed,atom,deprotonation enthalpy (eV)
[O-]c1nccc(Br)n1,O,14.420